## Computed bonds broken and formed (isolated molecules, 298.15 K, bond dissociation enthalpies in kJ/mol, from a machine-learned potential, ±1.9 kJ/mol)

CSCC(C)CF + O → CC(O)CF + CSC: ΔH 40 kJ/mol
  broken: C-C in CSCC(C)CF 340, O-H in O 496
  formed: C-O in CC(O)CF 405, C-H in CSC 391

OCCCO + ClCl → Cl + OCCC(O)Cl: ΔH -149 kJ/mol
  broken: H-C in OCCCO 391, Cl-Cl in ClCl 242
  formed: H-Cl in Cl 431, C-Cl in OCCC(O)Cl 351